# Enthalpies of isomers, computed (gas phase, 298.15 K, ±0.2 kcal/mol)

## C16H27NO

isomer: ΔH relative to the lowest isomer listed (kcal/mol)
- C(=N/C1CCCCCC1)/[C@@]12CCC[C@H]1COCC2: 14.7
- C(=N/C1CCCCCC1)/[C@@]12CCC[C@@H]1COCC2: 8.1
- C(=N\C1CCCCCC1)/[C@@]12CCC[C@H]1COCC2: 7.8
- C(=N\C1CCCCCC1)/[C@@]12CCC[C@@H]1COCC2: 0.0

## C9H16N2

- CN[C@@]1(C#N)C[C@@H](C)C[C@H]1C: 0.5
- CN[C@@]1(C#N)C[C@H](C)C[C@H]1C: 0.4
- CN[C@@]1(C#N)C[C@@H](C)C[C@@H]1C: 0.0
- CN[C@@]1(C#N)C[C@H](C)C[C@@H]1C: 0.0